Calculated bond lengths and angles (gas phase, atoms numbered as in the SMILES, hydrogens last)

C#Cc1nnnc2onc(/C=N\O)c12:

bond: length (Å)
C1#C2: 1.205
C2-C3: 1.425
C3:N4: 1.346
N4:N5: 1.327
N5:N6: 1.325
N6:C7: 1.321
C7:O8: 1.340
O8:N9: 1.401
N9:C10: 1.307
C10-C11: 1.470
C11=N12: 1.277
N12-O13: 1.387
C10:C14: 1.435
C14:C3: 1.390
C14:C7: 1.382

angle: value (degrees)
C1-C2-C3: 177.7
C2-C3-N4: 116.9
C2-C3-C14: 124.2
N4-C3-C14: 118.9
C3-N4-N5: 121.7
N4-N5-N6: 122.9
N5-N6-C7: 115.5
N6-C7-O8: 122.6
N6-C7-C14: 126.6
O8-C7-C14: 110.8
C7-O8-N9: 107.3
O8-N9-C10: 108.3
N9-C10-C11: 118.8
N9-C10-C14: 110.1

C#Cc1nnncc1CN:

bond: length (Å)
C1#C2: 1.206
C2-C3: 1.431
C3:N4: 1.344
N4:N5: 1.318
N5:N6: 1.323
N6:C7: 1.336
C7:C8: 1.383
C8-C9: 1.502
C9-N10: 1.456
C8:C3: 1.392

angle: value (degrees)
C1-C2-C3: 178.0
C2-C3-N4: 116.5
C2-C3-C8: 121.3
N4-C3-C8: 122.2
C3-N4-N5: 119.8
N4-N5-N6: 121.5
N5-N6-C7: 119.7
N6-C7-C8: 122.8
C7-C8-C9: 123.7
C7-C8-C3: 114.0
C9-C8-C3: 122.3
C8-C9-N10: 111.4

C#Cc1nnnn1[C@](O)(Cl)SC:

bond: length (Å)
C1#C2: 1.204
C2-C3: 1.413
C3:N4: 1.322
N4:N5: 1.350
N5:N6: 1.289
N6:N7: 1.345
N7-C8: 1.469
C8-O9: 1.359
C8-Cl10: 1.802
C8-S11: 1.797
S11-C12: 1.801
N7:C3: 1.352

angle: value (degrees)
C1-C2-C3: 177.6
C2-C3-N4: 125.6
C2-C3-N7: 126.3
N4-C3-N7: 108.1
C3-N4-N5: 106.1
N4-N5-N6: 111.0
N5-N6-N7: 107.0
N6-N7-C8: 119.3
N6-N7-C3: 107.8
C8-N7-C3: 132.8
N7-C8-O9: 108.8
N7-C8-Cl10: 106.9
N7-C8-S11: 112.6
O9-C8-Cl10: 112.0

C#Cc1nnno1:

bond: length (Å)
C1#C2: 1.203
C2-C3: 1.414
C3:N4: 1.300
N4:N5: 1.376
N5:N6: 1.249
N6:O7: 1.417
O7:C3: 1.329

angle: value (degrees)
C1-C2-C3: 179.7
C2-C3-N4: 127.4
C2-C3-O7: 119.3
N4-C3-O7: 113.3
C3-N4-N5: 103.5
N4-N5-N6: 112.3
N5-N6-O7: 107.4
N6-O7-C3: 103.5